## Calculated geometry of C=C(CO/C=C\C#N)C(F)F, C7H7F2NO (gas phase, Å, at the energy minimum)

18
C=C(CO/C=C\C#N)C(F)F C7H7F2NO
C -0.639 0.818 1.517
C -0.679 -0.288 0.782
C -0.962 -0.312 -0.694
O -0.917 0.985 -1.286
C 0.259 1.537 -1.586
C 1.523 1.106 -1.417
C 1.960 -0.109 -0.822
N 2.360 -1.089 -0.349
C -0.434 -1.644 1.372
F -0.446 -1.605 2.723
F -1.441 -2.484 0.981
H -0.441 0.767 2.576
H -0.802 1.787 1.069
H -1.976 -0.663 -0.871
H -0.282 -0.987 -1.215
H 0.107 2.501 -2.051
H 2.302 1.762 -1.775
H 0.509 -2.083 1.048

Rotational constants (GHz): 1.700, 0.779, 0.674